# Reaction enthalpies from bond strengths (calculated, gas phase, 298.15 K, bond dissociation enthalpies in kcal/mol, ±0.5 kcal/mol)

NCCN(C=O)CN + methane (C) -> CCCN + NCNC=O: ΔH 1.2 kcal/mol
  broken: C-N in NCCN(C=O)CN 95.4, C-H in methane (C) 104.7
  formed: C-C in CCCN 89.7, N-H in NCNC=O 109.2